Geometry, calculated (gas phase, Å, at the energy minimum)

48
C17H26N3OP
C 0.5000 3.0094 2.9445
C 3.1222 -0.6473 4.4456
C -0.5113 -0.2755 -4.3914
C 1.6929 1.2428 3.9980
H 4.3374 0.8161 3.3664
C -1.9857 -1.0018 -2.1803
C 0.1373 1.4445 -0.3736
C 3.5641 0.0769 3.1470
C -2.8150 -4.1934 -4.3335
H -0.0773 2.0354 4.6457
N 0.3703 1.8039 3.7683
H -5.4243 -2.8499 -5.1003
H -5.0987 -1.2013 -4.5603
C -0.2145 0.3078 -3.1619
H 3.0051 -1.7160 4.2762
H -1.4003 0.1416 -0.0622
H 0.9356 -0.6624 4.5878
H -3.5535 -4.9679 -4.5406
H 2.7396 1.6136 0.7126
H 1.6171 0.0320 2.2694
N -0.7458 0.4545 -0.7572
O 0.9125 2.0005 -1.1311
C 2.2997 0.7858 2.6797
H 0.5738 1.0339 -3.0645
H -2.5654 -1.2910 -1.3102
H -4.0317 -1.9661 -5.7532
C 1.0366 2.6229 1.5704
C -0.9606 -0.0582 -2.0427
H 2.3701 2.0062 4.4224
H 1.1869 3.7406 3.3922
H -0.4791 3.4744 2.8369
C -2.2802 -1.5825 -3.4085
H -2.0476 -4.6182 -3.6886
H 0.0703 0.0131 -5.2563
P -3.6443 -2.8036 -3.4615
H -1.7316 -1.6428 -5.4962
H 3.1299 2.6697 2.0700
C 1.7688 -0.0099 4.8538
C -4.6337 -2.1386 -4.8610
H 3.9680 -0.6062 2.4021
H -0.4044 1.1207 1.5893
C 2.4065 1.9370 1.6985
H 1.1326 3.5137 0.9519
C -1.5279 -1.2088 -4.5264
H 3.8672 -0.5308 5.2304
H -2.3567 -3.8826 -5.2728
N 0.0400 1.7637 0.9533
H 1.7049 0.1939 5.9221

Structure: CP(C)c1cccc(NC(=O)N[C@H]2CN[C@H]3CCC[C@@H]3C2)c1

48
C17H26N3OP
H 0.7830 -1.3655 -8.4407
N 0.9512 -0.5304 0.9129
C 0.3198 -1.4700 -7.4595
H -0.0922 2.1979 -6.6880
C -0.0298 -0.7009 -0.0417
C 1.8177 -0.8965 3.1429
H 2.2993 -1.2365 5.0916
H 1.3517 0.5165 7.1586
H -1.4169 1.1745 7.0652
H 1.3935 -0.2498 -1.4284
C -0.1141 0.6916 2.7928
H 1.6316 1.1143 4.8114
H 0.2847 1.4566 -8.2453
C -0.1537 1.2756 -7.2637
H -1.9391 1.9795 4.8878
C 0.3955 -0.2774 -3.6978
C 0.9343 0.2813 5.0206
H 1.6722 0.1384 0.6929
C -0.3603 0.5865 4.2842
H 1.4611 -0.0786 -3.6526
N 1.4775 -0.9828 4.5591
H 0.6844 -2.3908 -7.0071
C 0.5721 -0.5908 2.3163
H -0.1413 2.3706 7.0273
C 0.5161 0.3448 6.4812
H -1.0363 0.8394 2.2295
H -0.7607 -1.5398 -7.5859
C -1.6879 -0.7379 -2.5745
H -1.2024 1.0048 -7.3890
H 2.2414 -1.8445 2.8147
H -3.3722 -0.9829 -3.8620
N 0.4057 -0.3958 -1.3149
P 0.8155 -0.0383 -6.4187
C -0.5296 1.4898 6.5190
H -0.3435 2.6948 4.7038
H 2.5641 -0.1059 2.9460
H -0.1254 -1.4209 2.4161
C -2.3105 -0.7825 -3.8196
H -2.1154 -0.6232 -5.9444
C -0.2277 -0.3221 -4.9399
C -0.8761 1.8028 5.0413
O -1.1459 -1.1036 0.2215
C -0.3190 -0.4837 -2.5123
H 0.0581 -0.6082 6.7489
H -2.2440 -0.9058 -1.6686
H -1.0306 -0.2602 4.4716
C -1.6009 -0.5798 -4.9938
H 0.5448 1.5451 2.5912

Structure: CP(C)c1cccc(NC(=O)N[C@H]2CN[C@@H]3CCC[C@H]3C2)c1

48
C17H26N3OP
C -4.5664 2.9549 -5.6897
H 3.3529 -1.2930 5.9701
C 1.4181 -2.5041 1.9332
H 0.4642 -2.9924 2.1661
H 1.6990 0.0494 4.7710
H 3.3159 -3.0243 5.6513
C 1.1462 -1.0259 1.6952
C 0.7550 -0.3552 3.0064
C -2.4306 3.2853 -3.4936
C 3.3019 -2.0408 5.1781
H -3.6653 3.3994 -6.1127
C 2.3832 -2.7312 3.0925
H -3.7120 0.2630 -6.8066
H -1.0687 4.6039 -2.4967
C -0.0355 0.3142 0.0265
C -1.5253 1.3623 -1.6785
H -5.0682 3.6857 -5.0574
H -5.2429 2.6955 -6.5034
H 0.5868 0.7064 2.8321
O 0.7454 1.2375 0.1516
H 4.7733 -0.8760 4.0929
H 2.3382 -3.7859 3.3768
H 3.9069 -1.5565 2.0786
C -2.9565 1.9938 -3.5459
N 1.8452 -0.5239 3.9518
P -4.2221 1.4264 -4.7377
H 1.7983 -2.9647 1.0193
C -1.0060 2.6577 -1.6297
C -3.1204 0.5831 -5.9488
H 1.1516 -2.3271 4.8483
H -2.7622 4.0457 -4.1854
H 2.0360 -0.5252 1.3186
H -1.6036 -0.5399 -0.9523
H 4.3838 -3.2158 2.3833
C -2.5031 1.0510 -2.6238
H -0.1897 -0.8044 3.3604
H -2.6855 -0.3023 -5.4877
N -1.1467 0.3409 -0.7940
C 2.0372 -1.9152 4.3409
H 5.3088 -2.5090 4.4490
H -2.9259 0.0507 -2.6382
H -0.2548 2.9077 -0.9009
H -0.6875 -1.4781 0.7720
C 4.4468 -1.9111 4.1581
C 3.8509 -2.3647 2.8058
H -2.3173 1.2387 -6.2859
N 0.1208 -0.8869 0.6769
C -1.4706 3.6007 -2.5377

Structure: CP(C)c1cccc(NC(=O)N[C@H]2CN[C@@H]3CCC[C@@H]3C2)c1